Reaction enthalpies from bond strengths, computed (isolated molecules, 298.15 K, bond dissociation enthalpies in kcal/mol, ±0.5 kcal/mol):

CN(C)C=CCC1CC1 + F (hydrogen fluoride) → FC1CC1 (fluorocyclopropane) + CC=CN(C)C: ΔH 13.5 kcal/mol
  broken: C-C in CN(C)C=CCC1CC1 81.9, F-H in F (hydrogen fluoride) 136.3
  formed: C-F in FC1CC1 (fluorocyclopropane) 119.8, C-H in CC=CN(C)C 84.9

FC(F)(F)OC(Br)CBr + Cl (hydrogen chloride) → FC(F)(F)OC(Cl)Br + CBr (bromomethane): ΔH 14.5 kcal/mol
  broken: C-C in FC(F)(F)OC(Br)CBr 90.3, Cl-H in Cl (hydrogen chloride) 103.0
  formed: C-Cl in FC(F)(F)OC(Cl)Br 78.2, C-H in CBr (bromomethane) 100.6

CCc1ccc(N)nc1 + Br (hydrogen bromide) → NBr + CCc1cccnc1 (3-ethylpyridine): ΔH 32.2 kcal/mol
  broken: N-C in CCc1ccc(N)nc1 104.5, Br-H in Br (hydrogen bromide) 87.2
  formed: N-Br in NBr 52.1, C-H in CCc1cccnc1 (3-ethylpyridine) 107.4

FCCN=C=S + CCl (chloromethane) → C (methane) + FCC(Cl)N=C=S: ΔH -2.8 kcal/mol
  broken: H-C in FCCN=C=S 90.6, C-Cl in CCl (chloromethane) 83.6
  formed: H-C in C (methane) 104.7, C-Cl in FCC(Cl)N=C=S 72.3

COC(=O)C=CC(=O)OO + OO (hydrogen peroxide) → O=C(O)C=CC(=O)OO + COO (methyl hydroperoxide): ΔH -2.3 kcal/mol
  broken: C-O in COC(=O)C=CC(=O)OO 90.5, O-O in OO (hydrogen peroxide) 50.1
  formed: C-O in O=C(O)C=CC(=O)OO 98.8, O-O in COO (methyl hydroperoxide) 44.1

N#Cc1ccc(-c2ccnc(O)c2)cc1 + Cl (hydrogen chloride) → N#Cc1ccc(-c2ccnc(O)c2)c(Cl)c1 + [H][H] (hydrogen): ΔH 17.9 kcal/mol
  broken: C-H in N#Cc1ccc(-c2ccnc(O)c2)cc1 113.3, Cl-H in Cl (hydrogen chloride) 103.0
  formed: C-Cl in N#Cc1ccc(-c2ccnc(O)c2)c(Cl)c1 94.3, H-H in [H][H] (hydrogen) 104.1